Bond lengths and angles (calculated, isolated molecules, atoms numbered as in the SMILES, hydrogens last)

**CN(c1ccccc1)[C@H]1C[C@H](C(=O)Oc2nnn[nH]2)CS1**

bond: length (Å)
- C1-N2: 1.456
- N2-C3: 1.431
- C3:C4: 1.396
- C4:C5: 1.391
- C5:C6: 1.391
- C6:C7: 1.391
- C7:C8: 1.390
- N2-C9: 1.448
- C9-C10: 1.525
- C10-C11: 1.537
- C11-C12: 1.498
- C12=O13: 1.200
- C12-O14: 1.373
- O14-C15: 1.348
- C15:N16: 1.305
- N16:N17: 1.362
- N17:N18: 1.288
- N18:N19: 1.348
- C11-C20: 1.520
- C20-S21: 1.819
- C8:C3: 1.394
- S21-C9: 1.866
- N19:C15: 1.338

angle: value (degrees)
- C1-N2-C3: 114.2
- C1-N2-C9: 111.4
- C3-N2-C9: 115.9
- N2-C3-C4: 122.4
- N2-C3-C8: 118.3
- C4-C3-C8: 119.3
- C3-C4-C5: 120.0
- C4-C5-C6: 120.4
- C5-C6-C7: 119.7
- C6-C7-C8: 120.0
- C7-C8-C3: 120.5
- N2-C9-C10: 114.7
- N2-C9-S21: 115.6
- C10-C9-S21: 104.2

**CN(c1ccccc1)[C@H]1C[C@@H](C(=O)Oc2nnn[nH]2)CS1**

bond: length (Å)
- C1-N2: 1.458
- N2-C3: 1.407
- C3:C4: 1.401
- C4:C5: 1.386
- C5:C6: 1.392
- C6:C7: 1.387
- C7:C8: 1.392
- N2-C9: 1.424
- C9-C10: 1.526
- C10-C11: 1.524
- C11-C12: 1.500
- C12=O13: 1.200
- C12-O14: 1.372
- O14-C15: 1.349
- C15:N16: 1.305
- N16:N17: 1.362
- N17:N18: 1.288
- N18:N19: 1.348
- C11-C20: 1.534
- C20-S21: 1.814
- C8:C3: 1.398
- S21-C9: 1.878
- N19:C15: 1.338

angle: value (degrees)
- C1-N2-C3: 117.8
- C1-N2-C9: 116.4
- C3-N2-C9: 117.9
- N2-C3-C4: 119.1
- N2-C3-C8: 122.4
- C4-C3-C8: 118.5
- C3-C4-C5: 120.7
- C4-C5-C6: 120.7
- C5-C6-C7: 118.9
- C6-C7-C8: 120.9
- C7-C8-C3: 120.3
- N2-C9-C10: 113.2
- N2-C9-S21: 115.0
- C10-C9-S21: 104.9

**CN(c1ccccc1)[C@H]1C[C@@H]2CCN[C@@H]2S1**

bond: length (Å)
- C1-N2: 1.449
- N2-C3: 1.418
- C3:C4: 1.395
- C4:C5: 1.393
- C5:C6: 1.387
- C6:C7: 1.393
- C7:C8: 1.386
- N2-C9: 1.450
- C9-C10: 1.527
- C10-C11: 1.535
- C11-C12: 1.538
- C12-C13: 1.521
- C13-N14: 1.460
- N14-C15: 1.453
- C15-S16: 1.841
- C8:C3: 1.401
- S16-C9: 1.843
- C15-C11: 1.553

angle: value (degrees)
- C1-N2-C3: 115.5
- C1-N2-C9: 114.5
- C3-N2-C9: 114.0
- N2-C3-C4: 122.6
- N2-C3-C8: 118.8
- C4-C3-C8: 118.6
- C3-C4-C5: 120.4
- C4-C5-C6: 120.7
- C5-C6-C7: 119.1
- C6-C7-C8: 120.5
- C7-C8-C3: 120.7
- N2-C9-C10: 114.6
- N2-C9-S16: 115.2
- C10-C9-S16: 104.1

**CN(c1ccccc1)[C@H]1CC[C@H]2CCCC[C@H]2CS1**

bond: length (Å)
- C1-N2: 1.451
- N2-C3: 1.417
- C3:C4: 1.396
- C4:C5: 1.393
- C5:C6: 1.386
- C6:C7: 1.393
- C7:C8: 1.385
- N2-C9: 1.452
- C9-C10: 1.522
- C10-C11: 1.534
- C11-C12: 1.532
- C12-C13: 1.533
- C13-C14: 1.526
- C14-C15: 1.525
- C15-C16: 1.525
- C16-C17: 1.529
- C17-C18: 1.530
- C18-S19: 1.808
- C8:C3: 1.402
- S19-C9: 1.868
- C17-C12: 1.534

angle: value (degrees)
- C1-N2-C3: 115.8
- C1-N2-C9: 114.5
- C3-N2-C9: 114.5
- N2-C3-C4: 122.5
- N2-C3-C8: 119.1
- C4-C3-C8: 118.4
- C3-C4-C5: 120.5
- C4-C5-C6: 120.8
- C5-C6-C7: 119.0
- C6-C7-C8: 120.5
- C7-C8-C3: 120.8
- N2-C9-C10: 112.4
- N2-C9-S19: 110.3
- C10-C9-S19: 113.0